## Calculated geometry (isolated molecules, Å, at the energy minimum)

22
C10H10O2
C 0.53 -1.01 0.62
C 1.58 -0.81 1.51
H 1.42 2.57 1.72
H -1.70 1.64 -1.59
H 2.71 0.65 2.60
O -1.30 -1.94 -2.84
H -0.40 3.46 0.50
H -1.71 -2.12 -0.26
C 1.17 1.57 1.41
H -0.90 -3.65 -0.61
C -1.47 2.53 -1.03
C -0.77 -2.57 -0.60
H -1.02 -0.10 -0.55
C -0.20 0.06 0.12
C -0.45 -2.12 -2.01
O 0.29 -2.32 0.29
C 1.90 0.48 1.90
H -1.95 3.44 -1.33
H 2.13 -1.66 1.89
C 0.13 1.37 0.51
C -0.60 2.53 -0.01
H 0.62 -1.98 -2.22
SMILES: C=Cc1cccc(OCC=O)c1